Binding of pairs of molecules, computed (gas phase, best geometry found, against the relaxed molecules far apart, ±0.4 kJ/mol):

| pair | interaction energy (kJ/mol) | closest contact |
| --- | --- | --- |
| CC(=O)F with fluoroform, FC(F)F | -17 | O···H 2.43 Å |
| N[C@@H]1CC[C@@H]1Cl with benzene, c1ccccc1 | -15 | H···C 2.70 Å |
| CC(C)C=N with acetamide, CC(N)=O | -35 | N···H 2.05 Å |
| Sc1cc[nH]n1 with chlorobenzene, Clc1ccccc1 | -23 | N···H 2.84 Å |
| CCN=C=S with c1cnc[nH]1 | -35 | S···H 2.70 Å |
| CS/C=N/C[SiH3] with ethane, CC | -23 | H···H 2.53 Å |